**Computed tautomeric equilibria (isolated molecules, 298.15 K, from a machine-learned potential, ±2 kJ/mol)**

tautomer A: tautomer B, ΔH (A to B) (kJ/mol), ΔG (A to B) (kJ/mol)
COC(=O)C(O)C=Cc1ccncc1: COC(O)C(=O)C=Cc1ccncc1, 52.9, 52.0
COC(=O)C(O)C=Cc1ccncc1: COC(=O)C(=O)C=CC1C=CNC=C1, 102.2, 99.5
COC(=O)C(O)C=Cc1ccncc1: COC(=O)C(O)=CC=C1C=CNC=C1, 26.5, 26.0
COC(=O)C(O)C=Cc1ccncc1: COC(=O)C(=O)CC=C1C=CNC=C1, 50.5, 49.0
CP(C)C(O)C=Cc1ccc(N)cc1: CP(C)C(O)CC=C1C=CC(=N)C=C1, 72.5, 75.3
CSC(O)C=CC(C)=O: C=C(O)C=CC(O)SC, 40.1, 42.0
CSC(O)C=CCC(=O)O: CSC(O)C=CC=C(O)O, 81.6, 80.9
CSC(O)C=CNC(C)=O: C=C(O)N=CCC(O)SC, 95.1, 97.9
CSC(O)C=CNC(C)=O: CSC(O)C=CN=C(C)O, 57.8, 56.3
CSC(O)C=CNC(C)=O: C=C(O)NC=CC(O)SC, 107.8, 111.7
CSC(O)C=CNC(C)=O: CSC(O)CC=NC(C)=O, 40.1, 36.7
C[Si](C)(C)C(O)C=C[N+](=O)[O-]: C[Si](C)(C)C(O)C=C=[N+]([O-])O, 157.9, 155.6
N#Cc1ccc(C=CC(O)[N+](=O)[O-])cc1: N#Cc1ccc(C=CC(O)=[N+]([O-])O)cc1, 11.2, 11.7
NC(=O)C=CC(O)F: N=C(O)C=CC(O)F, 47.4, 50.7